# Bond dissociation enthalpy by substituent (calculated, isolated molecules, 298.15 K, machine-learned potential, ±0.5 kcal/mol)

substituent	molecule	product	bond dissociation enthalpy (kcal/mol)
bromo	CN(C)CC(N)CBr	[CH2]N(C)C + N[CH]CBr	70.0
acetoxy	CC(=O)OCC(N)CN(C)C	CC(=O)OC[CH]N + [CH2]N(C)C	72.7
mercapto	CN(C)CC(N)CS	[CH2]N(C)C + N[CH]CS	73.3
dimethylamino	CN(C)CC(N)CN(C)C	[CH2]N(C)C + CN(C)C[CH]N	73.7
amino	CN(C)CC(N)CN	[CH2]N(C)C + N[CH]CN	74.0
cyclopropyl	CN(C)CC(N)CC1CC1	[CH2]N(C)C + N[CH]CC1CC1	74.8
methoxycarbonyl	COC(=O)CC(N)CN(C)C	COC(=O)C[CH]N + [CH2]N(C)C	74.8
vinyl	C=CCC(N)CN(C)C	C=CC[CH]N + [CH2]N(C)C	74.8
carbamoyl	CN(C)CC(N)CC(N)=O	[CH2]N(C)C + N[CH]CC(N)=O	74.9
methoxy	COCC(N)CN(C)C	COC[CH]N + [CH2]N(C)C	74.9
trifluoromethyl	CN(C)CC(N)CC(F)(F)F	[CH2]N(C)C + N[CH]CC(F)(F)F	75.1
isopropyl	CC(C)CC(N)CN(C)C	CC(C)C[CH]N + [CH2]N(C)C	75.4
ethyl	CCCC(N)CN(C)C	CCC[CH]N + [CH2]N(C)C	75.4
H	CC(N)CN(C)C	C[CH]N + [CH2]N(C)C	75.5
cyano	CN(C)CC(N)CC#N	[CH2]N(C)C + N#CC[CH]N	75.6
formyl	CN(C)CC(N)CC=O	[CH2]N(C)C + N[CH]CC=O	75.6
acetyl	CC(=O)CC(N)CN(C)C	CC(=O)C[CH]N + [CH2]N(C)C	75.8
aminomethyl	CN(C)CC(N)CCN	[CH2]N(C)C + N[CH]CCN	76.0
methyl	CCC(N)CN(C)C	CC[CH]N + [CH2]N(C)C	76.0
ethynyl	C#CCC(N)CN(C)C	C#CC[CH]N + [CH2]N(C)C	76.2

substituent	molecule	product	bond dissociation enthalpy (kcal/mol)
benzyl	c1ccc(CCCc2ccccc2)cc1	[c]1ccccc1CCCc1ccccc1 + [H]	112.1
hydroxymethyl	OCCCc1ccccc1	OCCCc1[c]cccc1 + [H]	112.1
acetyl	CC(=O)CCc1ccccc1	CC(=O)CCc1[c]cccc1 + [H]	112.2
methoxycarbonyl	COC(=O)CCc1ccccc1	COC(=O)CCc1[c]cccc1 + [H]	112.3
isopropyl	CC(C)CCc1ccccc1	CC(C)CCc1[c]cccc1 + [H]	112.3
cyclopropyl	c1ccc(CCC2CC2)cc1	[c]1ccccc1CCC1CC1 + [H]	112.4
mercapto	SCCc1ccccc1	SCCc1[c]cccc1 + [H]	112.4
phenyl	c1ccc(CCc2ccccc2)cc1	[c]1ccccc1CCc1ccccc1 + [H]	112.4
amino	NCCc1ccccc1	NCCc1[c]cccc1 + [H]	112.4
nitro	O=[N+]([O-])CCc1ccccc1	O=[N+]([O-])CCc1[c]cccc1 + [H]	112.4
formyl	O=CCCc1ccccc1	O=CCCc1[c]cccc1 + [H]	112.4
cyano	N#CCCc1ccccc1	N#CCCc1[c]cccc1 + [H]	112.5
dimethylamino	CN(C)CCc1ccccc1	CN(C)CCc1[c]cccc1 + [H]	112.5
acetoxy	CC(=O)OCCc1ccccc1	CC(=O)OCCc1[c]cccc1 + [H]	112.6
methoxy	COCCc1ccccc1	COCCc1[c]cccc1 + [H]	112.6
aminomethyl	NCCCc1ccccc1	NCCCc1[c]cccc1 + [H]	112.6
fluoro	FCCc1ccccc1	FCCc1[c]cccc1 + [H]	112.7
chloro	ClCCc1ccccc1	ClCCc1[c]cccc1 + [H]	112.7
carbamoyl	NC(=O)CCc1ccccc1	NC(=O)CCc1[c]cccc1 + [H]	113.2
methylsulfonyl	CS(=O)(=O)CCc1ccccc1	CS(=O)(=O)CCc1[c]cccc1 + [H]	113.6

substituent	molecule	product	bond dissociation enthalpy (kcal/mol)
ethyl	CCC[SiH2]CC(C)=O	CCC[SiH]CC(C)=O + [H]	92.1
isopropyl	CC(=O)C[SiH2]CC(C)C	CC(=O)C[SiH]CC(C)C + [H]	92.4
4-aminophenyl	CC(=O)C[SiH2]Cc1ccc(N)cc1	CC(=O)C[SiH]Cc1ccc(N)cc1 + [H]	92.7
2-furyl	CC(=O)C[SiH2]Cc1ccco1	CC(=O)C[SiH]Cc1ccco1 + [H]	92.8
H	C[SiH2]CC(C)=O	C[SiH]CC(C)=O + [H]	92.9
4-(trifluoromethyl)phenyl	CC(=O)C[SiH2]Cc1ccc(C(F)(F)F)cc1	CC(=O)C[SiH]Cc1ccc(C(F)(F)F)cc1 + [H]	92.9
fluoromethyl	CC(=O)C[SiH2]CCF	CC(=O)C[SiH]CCF + [H]	93.6